## Computed geometry (gas phase, Å, at the energy minimum)

18
C7H8O3
H -0.9582 2.8783 0.7127
H 1.3476 -1.2933 -1.3426
H 0.7099 0.2870 -1.8241
C 0.7456 -0.4478 -1.0208
H -1.7588 -2.5620 0.2901
C -1.1142 0.1321 0.4161
H -1.3977 -0.8519 -1.4597
C -0.0733 2.3490 0.3235
H 0.0956 1.0061 1.9454
H 1.6438 -0.5668 0.9437
O 0.2100 -2.9600 0.1643
C -0.7467 -2.2513 -0.0163
C 1.3002 0.2046 0.2557
C 0.1090 0.9383 0.8562
O 0.6668 2.8637 -0.4750
H 2.1241 0.8809 0.0440
C -0.6684 -0.8727 -0.6481
O -2.2352 0.2658 0.8347
SMILES: O=C[C@@H]1CC[C@@H](C=O)C1=O